# Computed reaction enthalpies from bond strengths (gas phase, 298.15 K, bond dissociation enthalpies in kJ/mol, machine-learned potential, ±1.9 kJ/mol)

C=Cc1cn[nH]c1 + O -> C=C(O)c1cn[nH]c1 + [H][H]: ΔH 57.5 kJ/mol
  broken: C-H in C=Cc1cn[nH]c1 440.5, O-H in O 496.4
  formed: C-O in C=C(O)c1cn[nH]c1 444.0, H-H in [H][H] 435.4

C=Cc1cnoc1 + O -> Oc1cnoc1 + C=C: ΔH 84.7 kJ/mol
  broken: C-C in C=Cc1cnoc1 520.7, O-H in O 496.4
  formed: C-O in Oc1cnoc1 470.3, C-H in C=C 462.1